Calculated electron affinities of radicals (isolated molecules, 298.15 K, ±0.017 eV):

radical	anion	electron affinity (eV)
[CH2]S(=O)(=O)c1ccc(OC)c(S(N)(=O)=O)c1	[CH2-]S(=O)(=O)c1ccc(OC)c(S(N)(=O)=O)c1	2.669
COc1ccc(S(C)(=O)=O)cc1S([NH])(=O)=O	COc1ccc(S(C)(=O)=O)cc1S([NH-])(=O)=O	3.646
BCB([O])O	BCB([O-])O	3.305
B[CH]C#N	B[CH-]C#N	3.075
B[CH]C(C)=O	B[CH-]C(C)=O	2.794